## Computed bonds broken and formed (isolated molecules, 298.15 K, bond dissociation enthalpies in kcal/mol, ±0.6 kcal/mol)

C#CC(C=C)SC=Cc1ccc(F)cc1 + chloromethane (CCl) -> C#CC(C)SC=Cc1ccc(F)cc1 + vinyl chloride (C=CCl); broken C-C in C#CC(C=C)SC=Cc1ccc(F)cc1 83.1, C-Cl in chloromethane (CCl) 83.6; formed C-C in C#CC(C)SC=Cc1ccc(F)cc1 72.6, C-Cl in vinyl chloride (C=CCl) 94.6; ΔH 166.7 - 167.2 = -0.5 kcal/mol

COCC(=O)NCC(C)C + hydrogen ([H][H]) -> COCC(N)=O + isobutane (CC(C)C); broken N-C in COCC(=O)NCC(C)C 100.3, H-H in hydrogen ([H][H]) 104.1; formed N-H in COCC(N)=O 115.4, C-H in isobutane (CC(C)C) 101.8; ΔH 204.4 - 217.2 = -12.8 kcal/mol

CC(=O)CCCCS + hydrogen bromide (Br) -> CC(=O)CCC(Br)CS + hydrogen ([H][H]); broken C-H in CC(=O)CCCCS 97.6, Br-H in hydrogen bromide (Br) 87.2; formed C-Br in CC(=O)CCC(Br)CS 71.0, H-H in hydrogen ([H][H]) 104.1; ΔH 184.8 - 175.1 = 9.7 kcal/mol

Oc1cnc(Cc2ccccc2)nc1 + water (O) -> Oc1cnc(O)nc1 + toluene (Cc1ccccc1); broken C-C in Oc1cnc(Cc2ccccc2)nc1 90.7, O-H in water (O) 118.6; formed C-O in Oc1cnc(O)nc1 117.2, C-H in toluene (Cc1ccccc1) 89.5; ΔH 209.3 - 206.7 = 2.6 kcal/mol